**Electron affinities of radicals, computed (isolated molecules, 298.15 K, machine-learned potential, ±0.5 kcal/mol)**

| radical | anion | electron affinity (kcal/mol) |
| --- | --- | --- |
| CC(C)C1(C([O])=O)CC1 | CC(C)C1(C(=O)[O-])CC1 | 79.9 |